# Conformers (calculated, gas phase, atoms numbered as in the SMILES, hydrogens last, ±0.4 kJ/mol)

## CS[C@@H]1CCC=C[C@@H]1c1ccc(F)cc1

conformer: shape | relative energy (kJ/mol)
- 1: C1-S2-C3-C4 43°; C7-C8-C9-C10 143° | 0.00
- 2: C1-S2-C3-C4 -146°; C7-C8-C9-C10 147° | 0.72
- 3: C1-S2-C3-C4 -76°; C7-C8-C9-C10 141° | 1.27
- 4: C1-S2-C3-C4 -165°; C7-C8-C9-C10 144° | 4.50
- 5: C1-S2-C3-C4 -58°; C7-C8-C9-C10 152° | 6.18

## CS[C@@H]1CCC=C[C@H]1c1ccccc1

- 1: C1-S2-C3-C4 -147°; C7-C8-C9-C10 52° | 0.00
- 2: C1-S2-C3-C4 -73°; C7-C8-C9-C10 51° | 3.30
- 3: C1-S2-C3-C4 -64°; C7-C8-C9-C10 -152° | 3.46
- 4: C1-S2-C3-C4 -162°; C7-C8-C9-C10 31° | 3.87
- 5: C1-S2-C3-C4 59°; C7-C8-C9-C10 -131° | 5.00